Computed electron affinities of radicals (isolated molecules, 298.15 K, from a machine-learned potential, ±0.02 eV)

radical	anion	electron affinity (eV)
CC(C)([CH]C#N)C(N)=O	CC(C)([CH-]C#N)C(N)=O	2.005
CC(C)(CC#N)C([NH])=O	CC(C)(CC#N)C([NH-])=O	3.394
CCC1CCC[C](S(C)(=O)=O)N1	CCC1CCC[C-](S(C)(=O)=O)N1	1.256
[CH2]S(=O)(=O)C1CCCC(CC)N1	[CH2-]S(=O)(=O)C1CCCC(CC)N1	2.307